## Bond strengths (calculated, isolated molecules, 298.15 K, ±0.5 kcal/mol)

### CC(C)c1ncc[nH]1

bond: radicals formed; bond dissociation enthalpy (kcal/mol)
C-C: [CH3] + C[CH]c1ncc[nH]1; 76.3
C-H: C[C](C)c1ncc[nH]1 + [H]; 85.3
N-H: CC(C)C1=NC=C[N]1 + [H]; 93.2
C-H: [CH2]C(C)c1ncc[nH]1 + [H]; 101.5
C-C: C[CH]C + [c]1ncc[nH]1; 107.4
C-H: CC(C)c1n[c]c[nH]1 + [H]; 117.3
C-H: CC(C)c1nc[c][nH]1 + [H]; 120.2

### CCc1c[nH]c(N)n1

C-C: [CH3] + [CH2]c1c[nH]c(N)n1; 77.6
N-H: CCC1=C[N]C(N)=N1 + [H]; 79.0
N-H: CCc1c[nH]c([NH])n1 + [H]; 83.0
C-H: C[CH]c1c[nH]c(N)n1 + [H]; 87.4
C-H: [CH2]Cc1c[nH]c(N)n1 + [H]; 101.9
C-C: [CH2]C + Nc1n[c]c[nH]1; 108.8
C-N: CCc1c[nH][c]n1 + [NH2]; 109.6
C-H: CCc1[c][nH]c(N)n1 + [H]; 119.9